Electron affinities of radicals (computed, gas phase, 298.15 K, ±0.5 kcal/mol)

radical                           anion                              electron affinity (kcal/mol)
[NH]C(=O)Cc1ccc(COC(F)(F)F)cc1Br  [NH-]C(=O)Cc1ccc(COC(F)(F)F)cc1Br  75.8
NC(=O)[CH]c1ccc(COC(F)(F)F)cc1Br  NC(=O)[CH-]c1ccc(COC(F)(F)F)cc1Br  57.3
O=CC1=Nc2ccc(F)cc2[N]1            O=Cc1nc2ccc(F)cc2[n-]1             86.4
[O]C1CC1OC(F)(F)F                 [O-]C1CC1OC(F)(F)F                 49.5
[NH]C(=O)C1CCC1Br                 [NH-]C(=O)C1CCC1Br                 73.1